## Bonds broken and formed (computed, gas phase, 298.15 K, bond dissociation enthalpies in kJ/mol, from a machine-learned potential, ±1.9 kJ/mol)

NNC(=S)NF + bromine, BrBr -> NBr + FNC(=S)NBr; broken N-N in NNC(=S)NF 277, Br-Br in bromine, BrBr 192; formed N-Br in NBr 218, N-Br in FNC(=S)NBr 174; ΔH 469 - 392 = 77 kJ/mol